Conformers, computed (isolated molecules, atoms numbered as in the SMILES, hydrogens last, ±0.004 eV)

**c1ccc(C[C@H]2CCCCC[C@H]3OCCCN[C@@H]23)nc1**

conformer	shape	energy above the lowest (eV)
1	C3-C4-C5-C6 -69°; C4-C5-C6-C7 179°	0.000
2	C3-C4-C5-C6 -120°; C4-C5-C6-C7 61°	0.009
3	C3-C4-C5-C6 -113°; C4-C5-C6-C7 61°	0.056
4	C3-C4-C5-C6 -115°; C4-C5-C6-C7 -73°	0.063

**c1ccc(C[C@H]2CCCCC[C@@H]3OCCCN[C@H]23)nc1**

conformer	shape	energy above the lowest (eV)
1	C3-C4-C5-C6 -111°; C4-C5-C6-C7 77°	0.000
2	C3-C4-C5-C6 120°; C4-C5-C6-C7 178°; hydrogen bond N17-H···N19 2.29 Å	0.023
3	C3-C4-C5-C6 74°; C4-C5-C6-C7 70°	0.056
4	C3-C4-C5-C6 -93°; C4-C5-C6-C7 -58°	0.088
5	C3-C4-C5-C6 -114°; C4-C5-C6-C7 71°	0.143

**c1ccc(C[C@H]2CCCNC2)cc1**

conformer	shape	energy above the lowest (eV)
1	C3-C4-C5-C6 -103°; C4-C5-C6-C7 64°; C5 on C6 equatorial	0.000
2	C3-C4-C5-C6 -73°; C4-C5-C6-C7 174°; C5 on C6 equatorial	0.004
3	C3-C4-C5-C6 -104°; C4-C5-C6-C7 62°; C5 on C6 axial	0.057
4	C3-C4-C5-C6 104°; C4-C5-C6-C7 170°; C5 on C6 axial	0.061
5	C3-C4-C5-C6 93°; C4-C5-C6-C7 -66°; C5 on C6 axial	0.159

**c1ccc(C[C@H]2CCCO2)nc1**

conformer	shape	energy above the lowest (eV)
1	C3-C4-C5-C6 -83°; C4-C5-C6-C7 -52°	0.000
2	C3-C4-C5-C6 -79°; C4-C5-C6-C7 -55°	0.026
3	C3-C4-C5-C6 85°; C4-C5-C6-C7 72°	0.052
4	C3-C4-C5-C6 93°; C4-C5-C6-C7 179°	0.057
5	C3-C4-C5-C6 -110°; C4-C5-C6-C7 65°	0.062

**c1ccc(C[C@H]2CCN[C@H]3N[C@@H]23)cc1**

conformer	shape	energy above the lowest (eV)
1	C3-C4-C5-C6 -104°; C4-C5-C6-C7 64°	0.000
2	C3-C4-C5-C6 -88°; C4-C5-C6-C7 176°	0.035
3	C3-C4-C5-C6 -87°; C4-C5-C6-C7 176°	0.061
4	C3-C4-C5-C6 -86°; C4-C5-C6-C7 -58°	0.084

**c1ccc(C[C@H]2CCN[C@@H]3N[C@H]23)cc1**

conformer	shape	energy above the lowest (eV)
1	C3-C4-C5-C6 71°; C4-C5-C6-C7 61°	0.000
2	C3-C4-C5-C6 -94°; C4-C5-C6-C7 -64°	0.056
3	C3-C4-C5-C6 -108°; C4-C5-C6-C7 60°	0.077
4	C3-C4-C5-C6 -101°; C4-C5-C6-C7 60°	0.086
5	C3-C4-C5-C6 99°; C4-C5-C6-C7 -56°	0.106